# Conformers, computed (gas phase, atoms numbered as in the SMILES, hydrogens last, machine-learned potential, ±0.1 kcal/mol)

## C=Cc1ccc2c(OC)c[nH]c2c1

conformer: shape | ΔE (kcal/mol)
1: C1-C2-C3-C4 -167°; C6-C7-O8-C9 -180° | 0.00
2: C1-C2-C3-C4 3°; C6-C7-O8-C9 -72° | 1.56
3: C1-C2-C3-C4 175°; C6-C7-O8-C9 74° | 1.97

## CN([C@H]1CCC[C@H]1Br)[C@H]1CCC[C@@H]2CC[C@@H]2C[C@@H]1C(=O)O

1: C1-N2-C3-C4 -176°; C1-N2-C9-C10 -54°; C17-C18-C19-O20 -58°; C18-C19-O21-H49 177° | 0.00
2: C1-N2-C3-C4 -175°; C1-N2-C9-C10 -54°; C17-C18-C19-O20 25°; C18-C19-O21-H49 3°; hydrogen bond O21-H···N2 1.71 Å | 2.43
3: C1-N2-C3-C4 -46°; C1-N2-C9-C10 -49°; C17-C18-C19-O20 -68°; C18-C19-O21-H49 -179° | 2.85
4: C1-N2-C3-C4 75°; C1-N2-C9-C10 -50°; C17-C18-C19-O20 -61°; C18-C19-O21-H49 -179° | 5.32